## Enthalpies of isomers of C9H9N7O4S, computed (isolated molecules, 298.15 K, from a machine-learned potential, ±0.04 eV)

isomer: relative enthalpy (eV)
- NC(=O)c1nc(C(=O)O[C@H](CO)c2nnns2)cnc1N: 0.000
- Cc1cc([N+](=O)[O-])c(S(N)(=O)=O)cc1/N=N/c1nc[nH]n1: 4.308